## Reaction thermochemistry (calculated, isolated molecules, 298.15 K, ±0.8 kcal/mol)

reaction: reaction enthalpy (kcal/mol), Gibbs energy of reaction (kcal/mol), log10 K
CCc1ccc2nc(OC)[nH]c2c1 + C = CC + COc1nc2ccc(C)cc2[nH]1: 2.7, 1.4, -1.0
CCc1ccc2nc(OC)[nH]c2c1 + O[N+](=O)[O-] = CCc1cc2[nH]c(OC)nc2cc1[N+](=O)[O-] + O: -29.2, -27.2, 20.0
CCc1ccc2nc(OC)[nH]c2c1 + ClCl = CCc1ccc2nc(OC)[nH]c2c1Cl + Cl: -30.6, -29.9, 21.9
CCc1ccc2nc(OC)[nH]c2c1 + ClCl = COc1nc2ccc(CCCl)cc2[nH]1 + Cl: -29.3, -28.6, 21.0